Calculated geometry (gas phase, Å, at the energy minimum):

22
C6H12BNO2
H 1.431 -1.551 -0.733
H 0.008 0.633 0.946
H -0.234 2.883 -1.950
O -3.006 -1.875 -0.089
H 0.710 4.186 -1.714
H 1.907 0.736 -1.454
C 0.752 -1.212 0.038
H 1.308 -2.933 1.317
H -0.456 -2.986 -0.416
C 1.284 1.108 -0.647
N 0.718 3.177 -1.775
C 0.654 -2.078 1.250
H 2.182 3.006 -0.324
B -1.865 -1.540 0.591
O -1.995 -0.662 1.628
C 0.641 0.253 0.152
H 0.433 -1.586 2.186
C -0.470 -2.123 0.238
H 0.563 2.836 0.349
C 1.190 2.593 -0.516
H -2.849 -2.483 -0.810
H -2.906 -0.381 1.735

Structure: NC/C=C/[C@H]1C[C@H]1B(O)O

22
C6H12BNO2
H -0.493 2.585 -1.643
O 2.733 2.720 0.851
H 3.070 2.836 -1.497
C -1.552 -2.808 0.392
C -0.877 -0.428 0.008
H 2.414 2.595 1.744
H 0.531 0.342 -1.457
H 0.108 1.722 1.262
H -0.061 -3.315 1.686
H -2.174 -3.353 -0.320
C -0.718 2.009 -0.758
H -2.228 -2.362 1.123
C 0.413 1.790 0.225
O 2.180 2.489 -1.408
B 1.818 2.354 -0.100
N -0.717 -3.794 1.082
C -0.792 -1.722 -0.308
H -0.115 -2.031 -1.100
H -1.553 -0.123 0.804
C -0.119 0.648 -0.648
H -0.160 -4.306 0.410
H -1.707 2.150 -0.348

Structure: NC/C=C/[C@H]1C[C@@H]1B(O)O

22
C6H12BNO2
C -0.982 -0.987 -0.289
H 0.939 -2.011 -0.611
H -2.027 0.151 1.267
H -1.745 -0.665 -0.985
H -0.717 -2.644 1.152
C 0.345 1.139 -1.947
H -2.458 -2.247 0.790
B 0.101 -0.032 1.979
H -0.740 1.056 -1.923
C -1.150 -0.474 1.138
H 1.980 -0.356 -1.973
H 0.296 3.033 -1.149
C 0.383 -1.112 -0.856
C 0.972 -0.183 -1.616
C -1.432 -1.911 0.803
H 0.625 1.486 0.835
O 0.821 1.082 1.704
H 1.728 2.295 -0.969
H 0.631 1.446 -2.956
O 0.465 -0.793 3.056
N 0.727 2.143 -0.932
H 1.239 -0.417 3.483

Structure: NC/C=C\[C@H]1C[C@H]1B(O)O